**Acidities (calculated, isolated molecules, 298.15 K, ±2 kJ/mol)**

CC(CS(C)(=O)=O)O[N+](=O)[O-]:

ion formed: atom, deprotonation enthalpy (kJ/mol)
[CH2-]S(=O)(=O)CC(C)O[N+](=O)[O-]: C, 1491

C#CCNC(=O)C(C=O)CC(C)C:

C#CCNC(=O)[C-](C=O)CC(C)C: C, 1391
C#CC[N-]C(=O)C(C=O)CC(C)C: N, 1439
[C-]#CCNC(=O)C(C=O)CC(C)C: C, 1536

O=CCOC(=O)CS:

O=CCOC(=O)C[S-]: S, 1420
O=CCOC(=O)[CH-]S: C, 1464
O=C[CH-]OC(=O)CS: C, 1474

CC(=O)OCC(=O)OCC(F)(F)F:

CC(=O)O[CH-]C(=O)OCC(F)(F)F: C, 1483
[CH2-]C(=O)OCC(=O)OCC(F)(F)F: C, 1508

Nc1ccc2cc(C(F)(F)F)oc2c1:

[NH-]c1ccc2cc(C(F)(F)F)oc2c1: N, 1483